## Electron affinities of radicals (calculated, gas phase, 298.15 K, from a machine-learned potential, ±2 kJ/mol)

radical	anion	electron affinity (kJ/mol)
CC1C[C](O)C(=O)O1	CC1C[C-](O)C(=O)O1	120
COC(=O)[C]1C=C1C=O	COC(=O)[C-]1C=C1C=O	152
CSC(CC(C)(C)C)C(=O)N[CH]C(C)=O	CSC(CC(C)(C)C)C(=O)N[CH-]C(C)=O	188
CS[C](CC(C)(C)C)C(=O)NCC(C)=O	CS[C-](CC(C)(C)C)C(=O)NCC(C)=O	194
C=CC(C)C[CH]S(C)(=O)=O	C=CC(C)C[CH-]S(C)(=O)=O	199
[CH2]S(=O)(=O)CCC(C)C=C	C=CC(C)CCS([CH2-])(=O)=O	221
[CH2]C(=O)CNC(=O)C(CC(C)(C)C)SC	[CH2-]C(=O)CNC(=O)C(CC(C)(C)C)SC	237
CC1CC([O])C(=O)O1	CC1CC([O-])C(=O)O1	251
CSC(CC(C)(C)C)C(=O)[N]CC(C)=O	CSC(CC(C)(C)C)C(=O)[N-]CC(C)=O	320